Isomers, computed (isolated molecules, 298.15 K, machine-learned potential, ±1 kJ/mol):

C10H19NO:

isomer	ΔH relative to the lowest isomer listed (kJ/mol)
C1CNC[C@@H]2CCOCC[C@@H]2C1	1
C1CNC[C@@H]2CCOCC[C@H]2C1	0

C7H17N3O5S2:

isomer	ΔH relative to the lowest isomer listed (kJ/mol)
NC(O)(O)[C@@]1([C@@H](O)S(N)(=O)=O)CC[C@@H](S)CN1	16
NC(O)(O)[C@@]1([C@@H](O)S(N)(=O)=O)CC[C@H](S)CN1	21
NC(O)(O)[C@@]1([C@H](O)S(N)(=O)=O)CC[C@@H](S)CN1	29
NC(O)(O)[C@@]1([C@H](O)S(N)(=O)=O)CC[C@H](S)CN1	0